**Calculated enthalpies of homolysis of O=C(Cn1nccn1)c1nnon1 (gas phase, 298.15 K, some bonds left out, ±2 kJ/mol)**

bond: radicals formed, enthalpy of homolysis (kJ/mol)
C-H: O=C(Cn1n[c]cn1)c1nnon1 + [H], 502.6
C-C: O=[C]Cn1nccn1 + [c]1nnon1, 431.7
C-H: O=C([CH]n1nccn1)c1nnon1 + [H], 370.8
C-C: O=[C]c1nnon1 + [CH2]n1nccn1, 327.6